Calculated bond dissociation enthalpy by substituent (gas phase, 298.15 K, machine-learned potential, ±0.02 eV)

substituent: molecule, product, bond dissociation enthalpy (eV)
isopropyl: CC(C)C1CCN(C(C)(C)C)C1, CC(C)C1[CH]CN(C(C)(C)C)C1 + [H], 4.250
cyclopropyl: CC(C)(C)N1CCC(C2CC2)C1, CC(C)(C)N1C[CH]C(C2CC2)C1 + [H], 4.238
dimethylamino: CN(C)C1CCN(C(C)(C)C)C1, CN(C)C1[CH]CN(C(C)(C)C)C1 + [H], 4.269
aminomethyl: CC(C)(C)N1CCC(CN)C1, CC(C)(C)N1C[CH]C(CN)C1 + [H], 4.223
cyano: CC(C)(C)N1CCC(C#N)C1, CC(C)(C)N1C[CH]C(C#N)C1 + [H], 4.275
nitro: CC(C)(C)N1CCC([N+](=O)[O-])C1, CC(C)(C)N1C[CH]C([N+](=O)[O-])C1 + [H], 4.247
carbamoyl: CC(C)(C)N1CCC(C(N)=O)C1, CC(C)(C)N1C[CH]C(C(N)=O)C1 + [H], 4.218
vinyl: C=CC1CCN(C(C)(C)C)C1, C=CC1[CH]CN(C(C)(C)C)C1 + [H], 4.223

isopropenyl: C=C(C)c1cc(C2CC2)[nH]n1, C=C(C)c1[c]c(C2CC2)[nH]n1 + [H], 5.197
tert-butyl: CC(C)(C)c1cc(C2CC2)[nH]n1, CC(C)(C)c1[c]c(C2CC2)[nH]n1 + [H], 5.181
methylthio: CSc1cc(C2CC2)[nH]n1, CSc1[c]c(C2CC2)[nH]n1 + [H], 5.238
dimethylamino: CN(C)c1cc(C2CC2)[nH]n1, CN(C)c1[c]c(C2CC2)[nH]n1 + [H], 5.187
acetyl: CC(=O)c1cc(C2CC2)[nH]n1, CC(=O)c1[c]c(C2CC2)[nH]n1 + [H], 5.276
2-oxopropyl: CC(=O)Cc1cc(C2CC2)[nH]n1, CC(=O)Cc1[c]c(C2CC2)[nH]n1 + [H], 5.235
hydroxy: Oc1cc(C2CC2)[nH]n1, Oc1[c]c(C2CC2)[nH]n1 + [H], 5.259
aminomethyl: NCc1cc(C2CC2)[nH]n1, NCc1[c]c(C2CC2)[nH]n1 + [H], 5.204

bromo: CC(C)(CBr)[N+](=O)[O-], C[C](C)[N+](=O)[O-] + [CH2]Br, 3.558
benzyl: CC(C)(CCc1ccccc1)[N+](=O)[O-], C[C](C)[N+](=O)[O-] + [CH2]Cc1ccccc1, 3.655
hydroxy: CC(C)(CO)[N+](=O)[O-], C[C](C)[N+](=O)[O-] + [CH2]O, 3.568
acetamido: CC(=O)NCC(C)(C)[N+](=O)[O-], [CH2]NC(C)=O + C[C](C)[N+](=O)[O-], 3.454
carboxy: CC(C)(CC(=O)O)[N+](=O)[O-], C[C](C)[N+](=O)[O-] + [CH2]C(=O)O, 3.419
fluoro: CC(C)(CF)[N+](=O)[O-], C[C](C)[N+](=O)[O-] + [CH2]F, 3.652
ethynyl: C#CCC(C)(C)[N+](=O)[O-], C#C[CH2] + C[C](C)[N+](=O)[O-], 3.134
methoxy: COCC(C)(C)[N+](=O)[O-], [CH2]OC + C[C](C)[N+](=O)[O-], 3.490